Acidities (calculated, gas phase, 298.15 K, from a machine-learned potential, ±0.02 eV)

C=CCC(=O)OCO:

ion formed: atom; deprotonation enthalpy (eV)
C=C[CH-]C(=O)OCO: C; 15.091

C=CCOC(=O)CC=C:

C=C[CH-]C(=O)OCC=C: C; 15.338